Distorted molecules, computed positions (Å) and forces (eV/Å, ±0.009). Atoms in the order of the SMILES, hydrogens last

# N#CCCC(=O)OCC1CC1

Energy above the relaxed shape: 4.607 eV

22
positions, forces
N 5.338 -1.724 -0.992 -10.276 1.061 -3.101
C 4.084 -1.578 -1.359 11.670 -0.613 2.960
C 2.684 -1.305 -1.564 2.717 -1.227 3.819
C 2.104 -1.128 -0.225 -4.867 1.790 1.529
C 0.463 -0.896 -0.422 3.892 1.382 -12.051
O -0.054 -0.631 -1.644 2.293 -1.821 5.528
O -0.085 -0.685 0.611 -3.785 0.882 7.370
C -1.506 -0.362 0.596 -1.262 0.069 0.411
C -1.806 1.056 0.205 -1.501 0.580 4.582
C -1.655 2.077 1.370 -0.835 2.521 -5.406
C -3.058 1.794 0.956 3.525 2.900 -6.236
H 2.357 -2.131 -1.990 -2.102 -3.808 -2.124
H 2.477 -0.542 -2.154 -0.650 3.578 -2.579
H 2.051 -1.895 0.568 1.157 0.119 -0.702
H 2.373 -0.121 0.193 0.062 -1.144 -0.053
H -1.925 -1.084 -0.039 -0.518 -0.689 -1.503
H -1.994 -0.685 1.566 1.270 1.007 -0.527
H -1.543 1.549 -0.664 0.449 -0.117 -1.957
H -1.434 1.732 2.266 1.314 -1.370 3.917
H -1.158 3.012 1.002 -0.649 -0.894 0.899
H -3.563 1.218 1.519 -3.364 -4.075 4.125
H -3.744 2.345 0.242 1.459 -0.131 1.099

# C/N=C(/Cc1ccc(N)cc1)P(C)C

Energy above the relaxed shape: 0.447 eV

31
positions, forces
C 2.046 3.122 -0.935 0.264 -1.700 -1.193
N 2.157 1.825 -0.253 -0.348 0.045 -0.082
C 1.653 0.756 -0.766 0.480 1.345 -0.438
C 1.817 -0.479 0.058 -1.270 0.445 1.213
C 0.538 -0.792 0.863 0.119 -0.028 -1.014
C -0.038 -2.071 0.795 -0.747 0.425 1.445
C -1.196 -2.370 1.551 0.325 2.069 0.156
C -1.841 -1.348 2.300 1.108 0.316 -0.817
N -3.058 -1.556 2.959 0.337 -2.968 -0.923
C -1.267 -0.053 2.290 -0.355 -0.560 -0.059
C -0.110 0.232 1.569 -0.677 -1.885 0.291
P 0.815 0.738 -2.479 -0.020 -0.177 1.314
C -0.814 1.423 -1.941 -0.008 0.052 0.447
C 0.329 -1.028 -2.562 -0.939 1.569 -1.534
H 2.979 3.638 -0.829 0.427 0.293 0.144
H 1.270 3.705 -0.501 -0.675 0.447 0.397
H 1.853 2.974 -2.022 0.001 0.333 0.516
H 2.622 -0.330 0.763 0.311 0.171 0.025
H 2.033 -1.308 -0.545 0.386 -1.265 -0.850
H 0.427 -2.874 0.254 0.216 -0.059 -0.241
H -1.618 -3.336 1.563 -0.340 -1.056 -0.145
H -3.186 -0.976 3.736 -0.206 0.724 1.187
H -3.155 -2.578 3.206 -0.102 1.836 -0.199
H -1.788 0.713 2.854 0.150 0.131 -0.082
H 0.290 1.201 1.571 0.527 1.155 0.008
H -1.484 1.374 -2.786 -0.281 -0.017 -0.281
H -1.271 0.885 -1.088 0.373 0.216 -0.419
H -0.693 2.476 -1.680 -0.039 -0.074 0.032
H -0.300 -1.080 -3.465 0.250 -0.228 0.229
H 1.188 -1.595 -2.710 1.395 -1.189 -0.323
H -0.235 -1.376 -1.748 -0.662 -0.369 1.193

# C=C[C@H](C#CC)C[C@H](C=C)N(C)C

Energy above the relaxed shape: 11.410 eV

32
positions, forces
C -0.240 -3.490 -1.753 -5.515 -8.350 -7.361
C 0.520 -2.811 -1.112 5.320 8.762 6.846
C 0.091 -1.390 -0.360 -3.668 -7.500 3.546
C -1.428 -1.276 -0.502 19.318 -1.397 2.902
C -2.483 -1.134 -0.712 -19.599 2.779 -4.224
C -3.973 -0.844 -1.012 2.768 -1.630 7.700
C 0.954 -0.346 -0.705 -1.313 2.861 -4.753
C 0.645 0.944 -0.009 -3.247 -0.700 0.788
C 1.481 1.973 -0.462 -8.823 9.972 -2.443
C 0.875 3.458 -0.717 -7.874 -19.940 8.216
N 0.814 0.791 1.397 0.723 -1.285 5.330
C 2.451 0.511 1.962 -7.097 -4.202 -1.110
C 0.122 1.762 2.452 -1.068 -1.322 -5.570
H -1.355 -3.408 -1.927 1.620 0.332 0.361
H 0.274 -4.391 -2.347 -1.472 1.650 1.372
H 1.578 -2.967 -0.905 -0.176 -0.331 -0.520
H 0.178 -1.705 0.814 0.196 0.945 -2.489
H -4.133 0.072 -1.397 -0.609 2.764 -1.503
H -4.485 -0.763 0.375 1.240 -0.020 -3.992
H -4.513 -1.653 -1.335 -1.072 -1.646 -1.236
H 1.941 -0.647 -0.832 2.027 -0.390 0.759
H 0.728 -0.151 -1.861 0.273 0.019 1.964
H -0.566 1.128 -0.169 3.037 -0.125 0.219
H 2.422 1.987 -0.435 7.470 -0.527 0.146
H 1.322 4.060 -1.081 10.564 13.542 -7.643
H -0.193 3.483 -0.824 -0.301 -0.013 0.290
H 2.151 0.126 2.913 0.691 0.162 0.643
H 2.592 -0.256 1.248 1.398 -0.574 -0.392
H 2.720 1.419 1.798 3.068 5.242 -0.363
H 0.559 2.698 2.158 -0.041 1.000 1.006
H -0.972 1.744 2.101 1.436 0.269 0.608
H 0.135 1.410 3.445 0.724 -0.347 0.903

# N#Cc1ccc(-c2ncccc2CCl)cc1

Energy above the relaxed shape: 8.771 eV

25
positions, forces
N -3.439 3.948 2.735 -2.982 3.570 2.113
C -2.796 3.217 2.184 4.751 -6.634 -2.238
C -1.863 2.002 1.708 -2.632 11.398 -6.539
C -1.349 1.137 2.466 -0.527 -4.600 4.755
C -0.664 0.159 1.840 1.522 -0.115 0.143
C -0.260 0.371 0.589 4.781 -7.574 -1.432
C 0.793 -0.782 0.025 0.555 1.359 0.478
N 1.829 -1.044 0.894 0.303 -1.469 -3.102
C 2.845 -1.966 0.245 -3.964 5.051 7.279
C 2.530 -2.294 -0.944 6.852 -8.886 -4.280
C 1.653 -2.186 -1.927 -1.922 15.877 23.211
C 0.685 -1.268 -1.368 -1.513 0.197 -0.001
C -0.596 -0.880 -2.149 2.991 -1.026 -1.683
Cl 0.123 0.319 -3.533 -1.192 -0.841 1.341
C -0.466 1.370 -0.204 -2.828 6.639 -2.129
C -1.266 2.382 0.346 -2.104 -2.260 2.954
H -1.761 0.944 3.430 0.109 0.211 0.824
H -0.168 -0.636 2.273 0.316 -1.549 1.433
H 3.521 -2.343 1.016 0.127 0.011 -1.044
H 3.222 -3.259 -1.167 -0.709 1.987 -0.029
H 1.534 -2.550 -2.621 -2.920 -11.688 -21.841
H -1.395 -0.467 -1.572 -0.242 0.535 -0.088
H -0.886 -1.748 -2.773 -0.154 0.729 0.438
H -0.225 1.572 -1.225 0.958 -0.654 -0.360
H -1.685 3.273 -0.113 0.421 -0.270 -0.201

# COCC(=S)OC

Energy above the relaxed shape: 4.973 eV

15
positions, forces
C 0.634 0.535 -1.859 9.084 6.636 -5.654
O -0.490 0.089 -1.806 -8.754 -7.334 3.257
C -0.362 -1.183 -0.839 -7.525 5.026 1.657
C -0.157 -0.842 0.737 -0.288 0.607 -6.145
S 0.771 -1.882 1.579 -0.891 0.961 0.363
O -0.742 0.482 0.871 2.461 -5.222 2.000
C -0.399 0.650 2.222 -0.980 7.039 4.738
H 1.004 0.997 -1.016 0.957 1.269 2.311
H 1.439 -0.085 -2.251 0.268 -0.762 -0.076
H 0.621 1.414 -2.734 0.221 -1.582 2.029
H -1.473 -1.509 -1.026 1.688 0.405 1.121
H 0.101 -1.893 -1.326 3.690 -3.247 -1.915
H -1.022 0.103 3.106 1.602 0.707 -2.663
H 0.756 0.797 2.489 -2.522 -1.028 -0.915
H -0.786 1.903 2.381 0.988 -3.477 -0.108

# O=C(O)CC(=O)CCC(=O)[N+](=O)[O-]

Energy above the relaxed shape: 0.369 eV

20
positions, forces
O 0.675 -0.795 -2.945 -0.091 0.364 -0.200
C 0.960 -1.720 -2.246 0.728 -1.420 -0.068
O 1.665 -2.817 -2.724 -0.727 0.949 0.940
C 0.615 -1.898 -0.781 1.026 1.611 -0.121
C -0.246 -0.708 -0.237 0.641 -3.260 -0.409
O -1.328 -0.986 0.209 -0.727 0.443 0.255
C 0.345 0.609 -0.228 0.677 2.473 -0.638
C -0.529 1.609 0.537 2.043 0.091 0.255
C -0.531 1.252 1.987 0.246 -1.248 0.297
O 0.141 0.444 2.558 -0.389 0.779 -0.429
N -1.563 2.000 2.800 -1.794 1.954 1.306
O -1.816 1.633 3.961 0.605 0.320 -1.982
O -2.083 3.011 2.237 1.016 -1.920 0.848
H 1.842 -2.635 -3.648 0.040 0.081 -0.365
H 1.580 -1.959 -0.218 -0.720 0.042 -0.373
H 0.107 -2.828 -0.675 -0.517 -0.582 0.257
H 0.504 0.952 -1.280 -0.397 -0.299 0.662
H 1.364 0.602 0.166 -0.137 -0.281 0.199
H -0.109 2.620 0.470 -0.142 -0.161 -0.092
H -1.502 1.642 0.149 -1.380 0.064 -0.343